**Tautomeric equilibria (computed, gas phase, 298.15 K, ±1.7 kJ/mol)**

| tautomer A | tautomer B | ΔH (A to B) (kJ/mol) | ΔG (A to B) (kJ/mol) | B at equilibrium (%) |
| --- | --- | --- | --- | --- |
| OC1=NCCC(O)C1 | O=C1CC(O)CCN1 | -40.9 | -41.3 | >99 |
| OC1=CC(O)CCN1 | O=C1CC(O)CCN1 | -82.8 | -81.7 | >99 |
| OC1=CC(O)CCN1Br | O=C1CC(O)CCN1Br | -80.7 | -78.6 | >99 |
| OC1=CC(O)CCN1C(F)(F)F | O=C1CC(O)CCN1C(F)(F)F | -78.5 | -77.4 | >99 |
| OC1=CC(O)CCN1C1CC1 | O=C1CC(O)CCN1C1CC1 | -85.5 | -84.8 | >99 |